Computed conformers of C[Si](C)(C)[C@]12CCCC[C@@H]1CCNC2 (gas phase, atoms numbered as in the SMILES, hydrogens last, ±0.004 eV)

| conformer | shape | ΔE (eV) |
| --- | --- | --- |
| 1 | C1-Si2-C5-C6 157°; Si2 on C5 axial; C14 on C5 equatorial; C11 on C10 equatorial; Si2 on C5 axial; C6 on C5 equatorial; C9 on C10 equatorial | 0.000 |
| 2 | C1-Si2-C5-C6 -80°; Si2 on C5 axial; C14 on C5 equatorial; C11 on C10 equatorial; Si2 on C5 axial; C6 on C5 equatorial; C9 on C10 equatorial | 0.095 |
| 3 | C1-Si2-C5-C6 44° | 0.198 |
| 4 | C1-Si2-C5-C6 166° | 0.285 |
| 5 | C1-Si2-C5-C6 -43° | 0.339 |